# Proton affinities, computed (isolated molecules, 298.15 K, machine-learned potential, ±0.5 kcal/mol)

## CSN1CCOC(N)C1

ion formed: atom | proton affinity (kcal/mol)
- CS[NH+]1CCOC(N)C1: N | 219.3
- CSN1CCOC([NH3+])C1: N | 218.4
- C[SH+]N1CCOC(N)C1: S | 205.2

## CCOC1N(C)c2c(N)nc(NO)nc2C1(O)Cl

- CCOC1N(C)c2c(N)nc(NO)[nH+]c2C1(O)Cl: N | 237.0
- CCOC1N(C)c2c(nc(NO)[nH+]c2N)C1(O)Cl: N | 225.4
- CCOC1[NH+](C)c2c(N)nc(NO)nc2C1(O)Cl: N | 221.6
- CCOC1N(C)c2c(N)nc([NH2+]O)nc2C1(O)Cl: N | 216.5
- CC[OH+]C1N(C)c2c(N)nc(NO)nc2C1(O)Cl: O | 204.9
- CCOC1N(C)c2c([NH3+])nc(NO)nc2C1(O)Cl: N | 202.9
- CCOC1N(C)c2c(N)nc(NO)nc2C1([OH2+])Cl: O | 200.5

## N#CC=CC1CO1

- [NH+]#CC=CC1CO1: N | 191.8
- N#CC=CC1C[OH+]1: O | 184.6

## CCNC(=O)NC1CC1

- CCNC(=[OH+])NC1CC1: O | 221.5